Binding of pairs of molecules (computed, gas phase, best geometry found, against the relaxed molecules far apart, from a machine-learned potential, ±0.4 kJ/mol)

pair,energy gained on contact (kJ/mol)
FCC(F)(F)F with fluorobenzene (Fc1ccccc1),15
C[P@@H]NC(C)=O with formaldehyde (C=O),26
fluoride ([F-]) with ethylene glycol (OCCO),162

20
FCC(F)(F)F and Fc1ccccc1, energy gained on contact 15 kJ/mol
F 2.401 -1.443 0.299
C 1.204 -1.621 -0.343
C 1.390 -1.346 -1.817
F 1.817 -0.105 -2.043
F 0.217 -1.500 -2.442
F 2.265 -2.182 -2.371
H 0.876 -2.651 -0.221
H 0.467 -0.928 0.055
F -0.174 0.674 3.308
C -0.531 0.830 2.023
C 0.249 1.630 1.207
C -0.129 1.785 -0.123
C -1.264 1.146 -0.612
C -2.028 0.347 0.232
C -1.665 0.181 1.565
H 1.128 2.109 1.610
H 0.472 2.397 -0.778
H -1.546 1.263 -1.648
H -2.909 -0.152 -0.144
H -2.240 -0.433 2.242

18
C[P@@H]NC(C)=O and C=O, energy gained on contact 26 kJ/mol
C -0.689 1.848 -1.826
P -0.086 1.662 -0.108
N 0.257 -0.017 -0.007
C 1.161 -0.694 -0.788
C 1.342 -2.153 -0.443
O 1.791 -0.152 -1.675
H -0.029 1.355 -2.534
H -1.693 1.436 -1.899
H -0.740 2.913 -2.056
H 1.229 2.116 -0.339
H -0.200 -0.533 0.732
H 1.537 -2.707 -1.356
H 2.211 -2.249 0.207
H 0.477 -2.568 0.071
C -1.648 -0.050 3.013
O -1.236 -1.011 2.406
H -1.510 0.971 2.631
H -2.175 -0.168 3.970

11
[F-] and OCCO, energy gained on contact 162 kJ/mol
F 0.057 1.734 2.575
O -0.375 -0.040 1.107
C -0.292 0.465 -0.182
C 0.030 -0.699 -1.110
O 1.073 -1.463 -0.533
H -0.172 0.810 1.842
H 0.505 1.220 -0.262
H -1.227 0.943 -0.521
H 0.353 -0.353 -2.095
H -0.865 -1.323 -1.236
H 0.913 -1.294 0.414